Conformers (computed, gas phase, atoms numbered as in the SMILES, hydrogens last, ±0.4 kJ/mol)

CC(C)(C)[SiH2]CS(C)(=O)=O

{"conformer": "1", "shape": "C1-C2-Si5-C6 -44°; C2-Si5-C6-S7 -59°; Si5-C6-S7-C8 -167°", "delta_e_kj_per_mol": 0.00}
{"conformer": "2", "shape": "C1-C2-Si5-C6 -61°; C2-Si5-C6-S7 -107°; Si5-C6-S7-C8 174°", "delta_e_kj_per_mol": 3.23}
{"conformer": "3", "shape": "C1-C2-Si5-C6 180°; C2-Si5-C6-S7 180°; Si5-C6-S7-C8 180°", "delta_e_kj_per_mol": 4.74}
{"conformer": "4", "shape": "C1-C2-Si5-C6 61°; C2-Si5-C6-S7 -99°; Si5-C6-S7-C8 -71°", "delta_e_kj_per_mol": 5.05}
{"conformer": "5", "shape": "C1-C2-Si5-C6 58°; C2-Si5-C6-S7 168°; Si5-C6-S7-C8 -75°", "delta_e_kj_per_mol": 5.55}

Nc1ccc(CS(N)(=O)=O)cc1

{"conformer": "1", "shape": "H13-N1-C2-C3 157°; C4-C5-C6-S7 101°; C5-C6-S7-N8 -58°; C6-S7-N8-H19 104°", "delta_e_kj_per_mol": 0.00}
{"conformer": "2", "shape": "H13-N1-C2-C3 -26°; C4-C5-C6-S7 107°; C5-C6-S7-N8 -53°; C6-S7-N8-H19 -70°", "delta_e_kj_per_mol": 1.77}
{"conformer": "3", "shape": "H13-N1-C2-C3 -156°; C4-C5-C6-S7 90°; C5-C6-S7-N8 180°; C6-S7-N8-H19 -118°", "delta_e_kj_per_mol": 2.89}

C=Cc1ccc2ccc([N+](=O)[O-])cc2n1

{"conformer": "1", "shape": "C1-C2-C3-C4 180°; C8-C9-N10-O11 0°", "delta_e_kj_per_mol": 0.00}
{"conformer": "2", "shape": "C1-C2-C3-C4 1°; C8-C9-N10-O11 0°", "delta_e_kj_per_mol": 0.01}

C=CC/N=C/C=C\CC(C)=O

{"conformer": "1", "shape": "C1-C2-C3-N4 -8°; C2-C3-N4-C5 115°; N4-C5-C6-C7 -7°; C6-C7-C8-C9 72°; C7-C8-C9-C10 -162°", "delta_e_kj_per_mol": 0.00}
{"conformer": "2", "shape": "C1-C2-C3-N4 -4°; C2-C3-N4-C5 115°; N4-C5-C6-C7 175°; C6-C7-C8-C9 -104°; C7-C8-C9-C10 83°", "delta_e_kj_per_mol": 3.55}
{"conformer": "3", "shape": "C1-C2-C3-N4 -4°; C2-C3-N4-C5 119°; N4-C5-C6-C7 179°; C6-C7-C8-C9 78°; C7-C8-C9-C10 72°", "delta_e_kj_per_mol": 4.06}
{"conformer": "4", "shape": "C1-C2-C3-N4 -4°; C2-C3-N4-C5 118°; N4-C5-C6-C7 -179°; C6-C7-C8-C9 108°; C7-C8-C9-C10 -84°", "delta_e_kj_per_mol": 4.08}
{"conformer": "5", "shape": "C1-C2-C3-N4 -4°; C2-C3-N4-C5 121°; N4-C5-C6-C7 -179°; C6-C7-C8-C9 -79°; C7-C8-C9-C10 -69°", "delta_e_kj_per_mol": 4.52}

C=CC/N=C\C=C\CC(C)=O

{"conformer": "1", "shape": "C1-C2-C3-N4 -8°; C2-C3-N4-C5 85°; N4-C5-C6-C7 178°; C6-C7-C8-C9 114°; C7-C8-C9-C10 -86°", "delta_e_kj_per_mol": 0.00}
{"conformer": "2", "shape": "C1-C2-C3-N4 -130°; C2-C3-N4-C5 87°; N4-C5-C6-C7 179°; C6-C7-C8-C9 -128°; C7-C8-C9-C10 176°", "delta_e_kj_per_mol": 1.11}
{"conformer": "3", "shape": "C1-C2-C3-N4 -130°; C2-C3-N4-C5 162°; N4-C5-C6-C7 179°; C6-C7-C8-C9 -133°; C7-C8-C9-C10 168°", "delta_e_kj_per_mol": 1.89}
{"conformer": "4", "shape": "C1-C2-C3-N4 -121°; C2-C3-N4-C5 -83°; N4-C5-C6-C7 179°; C6-C7-C8-C9 -127°; C7-C8-C9-C10 172°", "delta_e_kj_per_mol": 2.69}
{"conformer": "5", "shape": "C1-C2-C3-N4 129°; C2-C3-N4-C5 -164°; N4-C5-C6-C7 -179°; C6-C7-C8-C9 -113°; C7-C8-C9-C10 87°", "delta_e_kj_per_mol": 2.75}

COCN1C[C@@]2(C)C(F)(F)OCN[C@@]2(B(O)O)C[C@@H]1C(F)(F)F

{"conformer": "1", "shape": "C1-O2-C3-N4 -174°; O2-C3-N4-C5 -66°; N13-C14-B15-O16 20°; C14-B15-O16-H37 -2°; C14-B15-O17-H38 -174°; C3 on N4 equatorial; C7 on C6 axial; C8 on C6 equatorial; N13 on C14 axial; B15 on C14 equatorial; C20 on C19 equatorial; C5 on C6 axial; C7 on C6 equatorial; F9 on C8 axial; F10 on C8 equatorial; B15 on C14 axial; C18 on C14 equatorial; hydrogen bond O16-H···N13 2.14 Å", "delta_e_kj_per_mol": 0.00}
{"conformer": "2", "shape": "C1-O2-C3-N4 -66°; O2-C3-N4-C5 147°; N13-C14-B15-O16 -167°; C14-B15-O16-H37 -174°; C14-B15-O17-H38 -2°; C3 on N4 equatorial; C7 on C6 axial; C8 on C6 equatorial; N13 on C14 axial; B15 on C14 equatorial; C20 on C19 equatorial; C5 on C6 axial; C7 on C6 equatorial; F9 on C8 axial; F10 on C8 equatorial; B15 on C14 axial; C18 on C14 equatorial; hydrogen bond O17-H···N13 2.14 Å", "delta_e_kj_per_mol": 12.24}
{"conformer": "3", "shape": "C1-O2-C3-N4 -174°; O2-C3-N4-C5 -67°; N13-C14-B15-O16 168°; C14-B15-O16-H37 -178°; C14-B15-O17-H38 178°; C3 on N4 equatorial; C7 on C6 axial; C8 on C6 equatorial; N13 on C14 axial; B15 on C14 equatorial; C20 on C19 equatorial; C5 on C6 axial; C7 on C6 equatorial; F9 on C8 axial; F10 on C8 equatorial; B15 on C14 axial; C18 on C14 equatorial", "delta_e_kj_per_mol": 23.49}
{"conformer": "4", "shape": "C1-O2-C3-N4 71°; O2-C3-N4-C5 65°; N13-C14-B15-O16 168°; C14-B15-O16-H37 -178°; C14-B15-O17-H38 178°; C3 on N4 equatorial; C7 on C6 axial; C8 on C6 equatorial; N13 on C14 axial; B15 on C14 equatorial; C20 on C19 equatorial; C5 on C6 axial; C7 on C6 equatorial; F9 on C8 axial; F10 on C8 equatorial; B15 on C14 axial; C18 on C14 equatorial", "delta_e_kj_per_mol": 31.53}